## Effects of one substituent, calculated (gas phase, 298.15 K, ±0.6 kcal/mol)

### Bond dissociation enthalpy

{"substituent": "amino", "molecule": "[N-]=[N+]=NC(=O)c1ccc(N)o1", "product": "[N-]=[N+]=NC(=O)c1[c]cc(N)o1 + [H]", "bond_dissociation_enthalpy_kcal_per_mol": 120.3}
{"substituent": "aminomethyl", "molecule": "[N-]=[N+]=NC(=O)c1ccc(CN)o1", "product": "[N-]=[N+]=NC(=O)c1[c]cc(CN)o1 + [H]", "bond_dissociation_enthalpy_kcal_per_mol": 120.4}
{"substituent": "acetoxy", "molecule": "CC(=O)Oc1ccc(C(=O)N=[N+]=[N-])o1", "product": "CC(=O)Oc1c[c]c(C(=O)N=[N+]=[N-])o1 + [H]", "bond_dissociation_enthalpy_kcal_per_mol": 120.6}
{"substituent": "bromo", "molecule": "[N-]=[N+]=NC(=O)c1ccc(Br)o1", "product": "[N-]=[N+]=NC(=O)c1[c]cc(Br)o1 + [H]", "bond_dissociation_enthalpy_kcal_per_mol": 120.7}
{"substituent": "H", "molecule": "2-azidocarbonylfuran, [N-]=[N+]=NC(=O)c1ccco1", "product": "[N-]=[N+]=NC(=O)c1[c]cco1 + [H]", "bond_dissociation_enthalpy_kcal_per_mol": 120.8}
{"substituent": "carbamoyl", "molecule": "[N-]=[N+]=NC(=O)c1ccc(C(N)=O)o1", "product": "[N-]=[N+]=NC(=O)c1[c]cc(C(N)=O)o1 + [H]", "bond_dissociation_enthalpy_kcal_per_mol": 120.9}
{"substituent": "methoxycarbonyl", "molecule": "COC(=O)c1ccc(C(=O)N=[N+]=[N-])o1", "product": "COC(=O)c1c[c]c(C(=O)N=[N+]=[N-])o1 + [H]", "bond_dissociation_enthalpy_kcal_per_mol": 121.0}

{"substituent": "hydroxymethyl", "molecule": "O=C(NCCO)c1cccc([N+](=O)[O-])c1", "product": "O=C(NCCO)c1c[c]cc([N+](=O)[O-])c1 + [H]", "bond_dissociation_enthalpy_kcal_per_mol": 113.6}
{"substituent": "isopropyl", "molecule": "CC(C)CNC(=O)c1cccc([N+](=O)[O-])c1", "product": "CC(C)CNC(=O)c1c[c]cc([N+](=O)[O-])c1 + [H]", "bond_dissociation_enthalpy_kcal_per_mol": 113.6}
{"substituent": "ethyl", "molecule": "CCCNC(=O)c1cccc([N+](=O)[O-])c1", "product": "CCCNC(=O)c1c[c]cc([N+](=O)[O-])c1 + [H]", "bond_dissociation_enthalpy_kcal_per_mol": 113.6}
{"substituent": "acetyl", "molecule": "CC(=O)CNC(=O)c1cccc([N+](=O)[O-])c1", "product": "CC(=O)CNC(=O)c1c[c]cc([N+](=O)[O-])c1 + [H]", "bond_dissociation_enthalpy_kcal_per_mol": 113.6}
{"substituent": "vinyl", "molecule": "C=CCNC(=O)c1cccc([N+](=O)[O-])c1", "product": "C=CCNC(=O)c1c[c]cc([N+](=O)[O-])c1 + [H]", "bond_dissociation_enthalpy_kcal_per_mol": 113.6}
{"substituent": "acetamido", "molecule": "CC(=O)NCNC(=O)c1cccc([N+](=O)[O-])c1", "product": "CC(=O)NCNC(=O)c1c[c]cc([N+](=O)[O-])c1 + [H]", "bond_dissociation_enthalpy_kcal_per_mol": 113.6}
{"substituent": "amino", "molecule": "NCNC(=O)c1cccc([N+](=O)[O-])c1", "product": "NCNC(=O)c1c[c]cc([N+](=O)[O-])c1 + [H]", "bond_dissociation_enthalpy_kcal_per_mol": 113.6}
{"substituent": "methylthio", "molecule": "CSCNC(=O)c1cccc([N+](=O)[O-])c1", "product": "CSCNC(=O)c1c[c]cc([N+](=O)[O-])c1 + [H]", "bond_dissociation_enthalpy_kcal_per_mol": 113.7}
{"substituent": "ethynyl", "molecule": "C#CCNC(=O)c1cccc([N+](=O)[O-])c1", "product": "C#CCNC(=O)c1c[c]cc([N+](=O)[O-])c1 + [H]", "bond_dissociation_enthalpy_kcal_per_mol": 113.7}
{"substituent": "methylsulfonyl", "molecule": "CS(=O)(=O)CNC(=O)c1cccc([N+](=O)[O-])c1", "product": "CS(=O)(=O)CNC(=O)c1c[c]cc([N+](=O)[O-])c1 + [H]", "bond_dissociation_enthalpy_kcal_per_mol": 113.9}
{"substituent": "cyano", "molecule": "N#CCNC(=O)c1cccc([N+](=O)[O-])c1", "product": "N#CCNC(=O)c1c[c]cc([N+](=O)[O-])c1 + [H]", "bond_dissociation_enthalpy_kcal_per_mol": 113.9}
{"substituent": "nitro", "molecule": "O=C(NC[N+](=O)[O-])c1cccc([N+](=O)[O-])c1", "product": "O=C(NC[N+](=O)[O-])c1c[c]cc([N+](=O)[O-])c1 + [H]", "bond_dissociation_enthalpy_kcal_per_mol": 113.9}

### Hydrolysis of the C(=O)-N bond with O

{"substituent": "methyl", "molecule": "CCC(=O)N(C)CC(=O)OC", "product": "CCC(=O)O + CNCC(=O)OC", "reaction_enthalpy_kcal_per_mol": 5.1}
{"substituent": "cyclopropyl", "molecule": "COC(=O)CN(C)C(=O)CC1CC1", "product": "CNCC(=O)OC + O=C(O)CC1CC1", "reaction_enthalpy_kcal_per_mol": 5.1}
{"substituent": "isopropyl", "molecule": "COC(=O)CN(C)C(=O)CC(C)C", "product": "CC(C)CC(=O)O + CNCC(=O)OC", "reaction_enthalpy_kcal_per_mol": 5.2}
{"substituent": "aminomethyl", "molecule": "COC(=O)CN(C)C(=O)CCN", "product": "CNCC(=O)OC + NCCC(=O)O", "reaction_enthalpy_kcal_per_mol": 5.8}
{"substituent": "vinyl", "molecule": "C=CCC(=O)N(C)CC(=O)OC", "product": "C=CCC(=O)O + CNCC(=O)OC", "reaction_enthalpy_kcal_per_mol": 5.8}
{"substituent": "propargyl", "molecule": "C#CCCC(=O)N(C)CC(=O)OC", "product": "C#CCCC(=O)O + CNCC(=O)OC", "reaction_enthalpy_kcal_per_mol": 5.9}
{"substituent": "acetoxy", "molecule": "COC(=O)CN(C)C(=O)COC(C)=O", "product": "CC(=O)OCC(=O)O + CNCC(=O)OC", "reaction_enthalpy_kcal_per_mol": 5.9}
{"substituent": "dimethylamino", "molecule": "COC(=O)CN(C)C(=O)CN(C)C", "product": "CN(C)CC(=O)O + CNCC(=O)OC", "reaction_enthalpy_kcal_per_mol": 6.3}
{"substituent": "methoxy", "molecule": "COCC(=O)N(C)CC(=O)OC", "product": "CNCC(=O)OC + COCC(=O)O", "reaction_enthalpy_kcal_per_mol": 6.8}
{"substituent": "hydroxy", "molecule": "COC(=O)CN(C)C(=O)CO", "product": "CNCC(=O)OC + O=C(O)CO", "reaction_enthalpy_kcal_per_mol": 7.4}
{"substituent": "methylthio", "molecule": "COC(=O)CN(C)C(=O)CSC", "product": "CNCC(=O)OC + CSCC(=O)O", "reaction_enthalpy_kcal_per_mol": 7.4}
{"substituent": "acetyl", "molecule": "COC(=O)CN(C)C(=O)CC(C)=O", "product": "CC(=O)CC(=O)O + CNCC(=O)OC", "reaction_enthalpy_kcal_per_mol": 8.1}